Calculated geometry of CN[C@H]1CN(C(C)C)C[C@H](/N=C/c2onnc2C#N)[C@@H]1NO, C13H21N7O2 (isolated molecules, Å, at the energy minimum):

43
CN[C@H]1CN(C(C)C)C[C@H](/N=C/c2onnc2C#N)[C@@H]1NO
C 1.6994 1.8663 3.0806
N 1.3750 0.4831 2.7544
C 0.6708 0.2530 1.4944
C -0.5511 1.1388 1.2621
N -1.2259 0.7412 0.0355
C -2.5611 1.3474 -0.0964
C -2.5559 2.8517 -0.3678
C -3.3852 0.6147 -1.1450
C -0.3480 0.9896 -1.0995
C 0.9397 0.1774 -1.0255
N 0.8450 -1.2446 -1.2965
C -0.2286 -1.9003 -1.1288
C -0.1163 -3.3352 -1.3777
O -1.1896 -4.1096 -1.3879
N -0.7140 -5.4561 -1.6386
N 0.5291 -5.4110 -1.7498
C 0.9812 -4.1194 -1.5970
C 2.3500 -3.7491 -1.6444
N 3.4608 -3.4256 -1.6714
C 1.6457 0.3781 0.3273
N 2.6836 -0.6201 0.5201
O 3.6954 -0.4165 -0.4713
H 0.8324 2.5240 3.1998
H 2.2643 1.8782 4.0102
H 2.3382 2.2894 2.3069
H 0.8509 0.0682 3.5111
H 0.3286 -0.7841 1.5197
H -0.2433 2.1958 1.2318
H -1.2445 1.0204 2.0977
H -3.0391 1.1797 0.8718
H -1.9568 3.3947 0.3623
H -2.1680 3.0725 -1.3623
H -3.5729 3.2390 -0.3178
H -4.4103 0.9835 -1.1342
H -2.9952 0.7733 -2.1504
H -3.4043 -0.4554 -0.9445
H -0.8673 0.7385 -2.0247
H -0.0601 2.0513 -1.1655
H 1.6182 0.5589 -1.7896
H -1.1799 -1.4960 -0.7873
H 2.0567 1.3975 0.3069
H 3.1347 -0.4147 1.4046
H 3.7177 -1.2685 -0.9235

Rotational constants (GHz): 0.363, 0.207, 0.153